Bond dissociation enthalpy by substituent, computed (gas phase, 298.15 K, from a machine-learned potential, ±0.5 kcal/mol)

| substituent | molecule | product | bond dissociation enthalpy (kcal/mol) |
| --- | --- | --- | --- |
| dimethylamino | C=CCCc1cccc(N(C)C)c1 | C=CCCc1c[c]cc(N(C)C)c1 + [H] | 112.0 |
| methoxy | C=CCCc1cccc(OC)c1 | C=CCCc1c[c]cc(OC)c1 + [H] | 112.3 |
| methylthio | C=CCCc1cccc(SC)c1 | C=CCCc1c[c]cc(SC)c1 + [H] | 112.3 |
| amino | C=CCCc1cccc(N)c1 | C=CCCc1c[c]cc(N)c1 + [H] | 112.3 |
| cyclopropyl | C=CCCc1cccc(C2CC2)c1 | C=CCCc1c[c]cc(C2CC2)c1 + [H] | 112.3 |
| methyl | C=CCCc1cccc(C)c1 | C=CCCc1c[c]cc(C)c1 + [H] | 112.4 |
| 2-oxopropyl | C=CCCc1cccc(CC(C)=O)c1 | C=CCCc1c[c]cc(CC(C)=O)c1 + [H] | 112.4 |
| H | C=CCCc1ccccc1 | C=CCCc1c[c]ccc1 + [H] | 112.5 |
| hydroxymethyl | C=CCCc1cccc(CO)c1 | C=CCCc1c[c]cc(CO)c1 + [H] | 112.5 |
| oxiranyl | C=CCCc1cccc(C2CO2)c1 | C=CCCc1c[c]cc(C2CO2)c1 + [H] | 112.5 |
| acetyl | C=CCCc1cccc(C(C)=O)c1 | C=CCCc1c[c]cc(C(C)=O)c1 + [H] | 112.6 |
| acetamido | C=CCCc1cccc(NC(C)=O)c1 | C=CCCc1c[c]cc(NC(C)=O)c1 + [H] | 112.7 |
| chloro | C=CCCc1cccc(Cl)c1 | C=CCCc1c[c]cc(Cl)c1 + [H] | 112.7 |
| ethynyl | C#Cc1cccc(CCC=C)c1 | C#Cc1c[c]cc(CCC=C)c1 + [H] | 112.8 |
| formyl | C=CCCc1cccc(C=O)c1 | C=CCCc1c[c]cc(C=O)c1 + [H] | 112.9 |
| methylsulfonyl | C=CCCc1cccc(S(C)(=O)=O)c1 | C=CCCc1c[c]cc(S(C)(=O)=O)c1 + [H] | 113.0 |
| trifluoromethyl | C=CCCc1cccc(C(F)(F)F)c1 | C=CCCc1c[c]cc(C(F)(F)F)c1 + [H] | 113.1 |
| nitro | C=CCCc1cccc([N+](=O)[O-])c1 | C=CCCc1c[c]cc([N+](=O)[O-])c1 + [H] | 113.3 |